Dissociation curves, calculated (isolated molecules, molecules kept rigid in the shapes that they have in contact, zero with the same shapes far apart, from a machine-learned potential, ±0.1 kcal/mol)

N#C[C@@H](Br)CF and CS (methanethiol), C···S:

distance (Å)	interaction energy (kcal/mol)
2.97	-2.9
3.17	-4.7
3.37	-5.1
3.57	-4.9
3.77	-4.3
4.07	-3.5
4.37	-2.7
4.87	-1.7
5.37	-1.1
6.37	-0.5
7.37	-0.3
9.37	-0.1

CP(C)/C=C/N and O=c1cccc[nH]1 (2-pyridone), H···O:

distance (Å)	interaction energy (kcal/mol)
1.55	-6.1
1.75	-11.0
1.95	-12.1
2.15	-11.4
2.35	-10.1
2.65	-8.0
2.95	-6.1
3.45	-3.8
3.95	-2.4
4.95	-1.1
5.95	-0.6
7.95	-0.2

COC (dimethyl ether) and C1CCOC1 (tetrahydrofuran), O···C:

distance (Å)	interaction energy (kcal/mol)
2.90	-1.7
3.10	-3.5
3.30	-3.9
3.50	-3.7
3.70	-3.2
4.00	-2.5
4.30	-1.9
4.80	-1.1
5.30	-0.7
6.30	-0.3
7.30	-0.1
9.30	-0.1